## Calculated conformers (gas phase, atoms numbered as in the SMILES, hydrogens last, machine-learned potential, ±0.4 kJ/mol)

### C1CC[C@@]2(Cc3nn[nH]n3)CNC[C@H]2C1

conformer,shape,energy above the lowest (kJ/mol)
1,C3-C4-C5-C6 62°; C4-C5-C6-N7 78°; C5 on C4 axial; C11 on C4 equatorial; C13 on C14 axial,0.0
2,C3-C4-C5-C6 58°; C4-C5-C6-N7 -98°; C5 on C4 axial; C11 on C4 equatorial; C13 on C14 axial,0.3
3,C3-C4-C5-C6 -175°; C4-C5-C6-N7 87°; C5 on C4 axial; C11 on C4 equatorial; C13 on C14 axial,1.5
4,C3-C4-C5-C6 -175°; C4-C5-C6-N7 -85°; C5 on C4 axial; C11 on C4 equatorial; C13 on C14 axial,1.8
5,C3-C4-C5-C6 -57°; C4-C5-C6-N7 -83°; C5 on C4 axial; C11 on C4 equatorial; C13 on C14 axial,6.4

### C1CC[C@@]2(O[C@@H]3CCSC3)CCCOC[C@@H]2C1

conformer,shape,energy above the lowest (kJ/mol)
1,C3-C4-O5-C6 65°; C4-O5-C6-C7 -138°; O5 on C4 axial; C11 on C4 equatorial; C15 on C16 equatorial,0.0
2,C3-C4-O5-C6 69°; C4-O5-C6-C7 -119°; O5 on C4 axial; C11 on C4 equatorial; C15 on C16 equatorial,0.4
3,C3-C4-O5-C6 69°; C4-O5-C6-C7 -124°; O5 on C4 axial; C11 on C4 equatorial; C15 on C16 equatorial,2.0
4,C3-C4-O5-C6 69°; C4-O5-C6-C7 -107°; O5 on C4 axial; C11 on C4 equatorial; C15 on C16 equatorial,2.3
5,C3-C4-O5-C6 62°; C4-O5-C6-C7 -105°; O5 on C4 axial; C11 on C4 equatorial; C15 on C16 equatorial,4.6